**Reaction enthalpies from bond strengths (calculated, gas phase, 298.15 K, bond dissociation enthalpies in kcal/mol, ±0.6 kcal/mol)**

Cc1cccc(-c2ccc(F)cc2)c1 + [H][H] (hydrogen) -> Cc1ccccc1 (toluene) + Fc1ccccc1 (fluorobenzene)
Broken: C-C in Cc1cccc(-c2ccc(F)cc2)c1 118.6, H-H in [H][H] (hydrogen) 104.1
Formed: C-H in Cc1ccccc1 (toluene) 112.4, C-H in Fc1ccccc1 (fluorobenzene) 113.7
ΔH = 222.7 - 226.1 = -3.4 kcal/mol

Cc1cccc(C(C)(C)C)c1 + OO (hydrogen peroxide) -> O (water) + Cc1cccc(C(C)(C)C)c1O
Broken: H-C in Cc1cccc(C(C)(C)C)c1 111.1, O-O in OO (hydrogen peroxide) 50.1
Formed: H-O in O (water) 118.6, C-O in Cc1cccc(C(C)(C)C)c1O 108.6
ΔH = 161.2 - 227.2 = -66.0 kcal/mol

Cc1cccc(C)c1 + C (methane) -> CC (ethane) + Cc1ccccc1 (toluene)
Broken: C-C in Cc1cccc(C)c1 102.9, C-H in C (methane) 104.7
Formed: C-C in CC (ethane) 90.0, C-H in Cc1ccccc1 (toluene) 112.4
ΔH = 207.6 - 202.4 = 5.2 kcal/mol

Cc1cccc(CCO)c1 + F (hydrogen fluoride) -> CF (fluoromethane) + OCCc1ccccc1 ((2-hydroxyethyl)benzene)
Broken: C-C in Cc1cccc(CCO)c1 103.2, F-H in F (hydrogen fluoride) 136.3
Formed: C-F in CF (fluoromethane) 110.3, C-H in OCCc1ccccc1 ((2-hydroxyethyl)benzene) 112.6
ΔH = 239.5 - 222.9 = 16.6 kcal/mol

Cc1cccc(CCc2ccccc2)c1 + F (hydrogen fluoride) -> FCc1ccccc1 (fluoromethylbenzene) + Cc1cccc(C)c1
Broken: C-C in Cc1cccc(CCc2ccccc2)c1 66.4, F-H in F (hydrogen fluoride) 136.3
Formed: C-F in FCc1ccccc1 (fluoromethylbenzene) 98.9, C-H in Cc1cccc(C)c1 89.5
ΔH = 202.7 - 188.4 = 14.3 kcal/mol